Tautomers (computed, gas phase, 298.15 K, ±0.5 kcal/mol):

tautomer A                    tautomer B                    ΔH (A to B) (kcal/mol)  ΔG (A to B) (kcal/mol)
Nc1cnncc1CO                   N=c1cn[nH]cc1CO               6.5                     6.7
CCC(=O)OCC(=O)OC              CC=C(O)OCC(=O)OC              25.7                    26.1
CCC(=O)OCC(=O)OC              CC=C(O)OC=C(O)OC              53.4                    53.5
CCC(=O)OCC(=O)OC              CCC(=O)OC=C(O)OC              27.1                    27.0
NC=CC=Cc1ccncc1               N=CCC=Cc1ccncc1               5.2                     4.9
NC=CC=Cc1ccncc1               N=CC=CC=C1C=CNC=C1            14.9                    15.0
N#Cc1c[nH]c2cc(C=O)ccc12      N#CC1=C2C=CC(C=O)C=C2N=C1     37.8                    37.1
N#Cc1c[nH]c2cc(C=O)ccc12      N#CC1=c2ccc(=CO)cc2N=C1       29.1                    29.1
N#Cc1c[nH]c2cc(C=O)ccc12      N#CC1C=Nc2cc(C=O)ccc21        18.2                    18.1
CC(=O)C(NC(=O)c1ccccc1)C1CC1  CC(=O)C(N=C(O)c1ccccc1)C1CC1  12.1                    13.1
CC(=O)C(NC(=O)c1ccccc1)C1CC1  CC(O)=C(NC(=O)c1ccccc1)C1CC1  8.0                     9.0
CC(=O)C(NC(=O)c1ccccc1)C1CC1  CC(O)=C(N=C(O)c1ccccc1)C1CC1  18.9                    20.0
CC(=O)C(NC(=O)c1ccccc1)C1CC1  C=C(O)C(NC(=O)c1ccccc1)C1CC1  11.2                    12.3
COC(C)NC(=O)c1ccccc1          COC(C)N=C(O)c1ccccc1          10.5                    11.1
NCNC(=O)NCC(F)(F)F            NCNC(O)=NCC(F)(F)F            14.9                    15.3
NCNC(=O)NCC(F)(F)F            NCN=C(O)NCC(F)(F)F            13.3                    13.6
CC(=O)c1cncc(F)c1             C=C(O)c1cncc(F)c1             12.1                    12.5
CN(C)CC(=O)NO                 CN(C)C=C(O)NO                 20.7                    20.5
CN(C)CC(=O)NO                 CN(C)CC(O)=NO                 4.5                     4.3
CN(C)CC(=O)NO                 CN(C)CC(O)N=O                 27.7                    27.6
NC(C(=O)OCBr)[N+](=O)[O-]     NC(=C(O)OCBr)[N+](=O)[O-]     14.5                    15.2
NC(C(=O)OCBr)[N+](=O)[O-]     NC(C(=O)OCBr)=[N+]([O-])O     5.5                     6.5
NC(C(=O)OCBr)[N+](=O)[O-]     N=C(C(O)OCBr)[N+](=O)[O-]     19.6                    19.9
c1cnc2c(c1)CCCN2              C1=CNC2=NCCCC2=C1             12.7                    12.7
CC(C)OC(=O)CC#N               CC(C)OC(O)=CC#N               16.8                    17.4